Calculated bond dissociation enthalpies (gas phase, 298.15 K, from a machine-learned potential, ±2 kJ/mol)

**CC(C)c1cc(S)n[nH]1**

bond	radicals formed	bond dissociation enthalpy (kJ/mol)
C-C	[CH3] + C[CH]c1cc(S)n[nH]1	321
S-H	CC(C)c1cc([S])n[nH]1 + [H]	336
C-H	C[C](C)c1cc(S)n[nH]1 + [H]	358
C-S	CC(C)c1c[c]n[nH]1 + [SH]	385
N-H	CC(C)C1=CC(S)=N[N]1 + [H]	404
C-H	[CH2]C(C)c1cc(S)n[nH]1 + [H]	425
C-C	C[CH]C + Sc1c[c][nH]n1	455
C-H	CC(C)c1[c]c(S)n[nH]1 + [H]	506

**CCc1cc(-c2ccccc2)[nH]n1**

bond	radicals formed	bond dissociation enthalpy (kJ/mol)
C-C	[CH3] + [CH2]c1cc(-c2ccccc2)[nH]n1	334
C-H	C[CH]c1cc(-c2ccccc2)[nH]n1 + [H]	373
N-H	CCC1=N[N]C(c2ccccc2)=C1 + [H]	412
C-H	[CH2]Cc1cc(-c2ccccc2)[nH]n1 + [H]	425
C-C	[CH2]C + [c]1cc(-c2ccccc2)[nH]n1	453
C-H	CCc1cc(-c2[c]cccc2)[nH]n1 + [H]	468
C-H	CCc1cc(-c2c[c]ccc2)[nH]n1 + [H]	472
C-H	CCc1cc(-c2cc[c]cc2)[nH]n1 + [H]	473
C-H	CCc1[c]c(-c2ccccc2)[nH]n1 + [H]	502
C-C	CCc1c[c][nH]n1 + [c]1ccccc1	524

**CCc1cc(Br)n[nH]1**

bond	radicals formed	bond dissociation enthalpy (kJ/mol)
C-C	[CH3] + [CH2]c1cc(Br)n[nH]1	325
C-Br	CCc1c[c]n[nH]1 + [Br]	355
C-H	C[CH]c1cc(Br)n[nH]1 + [H]	366
C-H	[CH2]Cc1cc(Br)n[nH]1 + [H]	424
N-H	CCC1=CC(Br)=N[N]1 + [H]	429
C-C	[CH2]C + Brc1c[c][nH]n1	461
C-H	CCc1[c]c(Br)n[nH]1 + [H]	509

**CCc1cc(C#N)n[nH]1**

bond	radicals formed	bond dissociation enthalpy (kJ/mol)
C-C	[CH3] + [CH2]c1cc(C#N)n[nH]1	328
C-H	C[CH]c1cc(C#N)n[nH]1 + [H]	367
C-H	[CH2]Cc1cc(C#N)n[nH]1 + [H]	424
N-H	CCC1=CC(C#N)=N[N]1 + [H]	443
C-C	[CH2]C + N#Cc1c[c][nH]n1	466
C-H	CCc1[c]c(C#N)n[nH]1 + [H]	510
C-C	CCc1c[c]n[nH]1 + [C]#N	574

**CCc1cc(C(=O)OC)[nH]n1**

bond	radicals formed	bond dissociation enthalpy (kJ/mol)
C-C	[CH3] + [CH2]c1cc(C(=O)OC)[nH]n1	335
C-H	C[CH]c1cc(C(=O)OC)[nH]n1 + [H]	376
C-O	CCc1cc(C([O])=O)[nH]n1 + [CH3]	377
C-H	[CH2]OC(=O)c1cc(CC)n[nH]1 + [H]	416
C-H	[CH2]Cc1cc(C(=O)OC)[nH]n1 + [H]	425
C-O	CCc1cc([C]=O)[nH]n1 + C[O]	425
C-C	[CH2]C + COC(=O)c1c[c]n[nH]1	455
N-H	CCC1=N[N]C(C(=O)OC)=C1 + [H]	457
C-C	CCc1c[c][nH]n1 + CO[C]=O	481
C-H	CCc1[c]c(C(=O)OC)[nH]n1 + [H]	506

**CCc1cc(C(C)(C)C)n[nH]1**

bond	radicals formed	bond dissociation enthalpy (kJ/mol)
C-C	[CH3] + [CH2]c1cc(C(C)(C)C)n[nH]1	321
C-C	CCc1cc([C](C)C)n[nH]1 + [CH3]	323
C-H	C[CH]c1cc(C(C)(C)C)n[nH]1 + [H]	363
C-H	[CH2]Cc1cc(C(C)(C)C)n[nH]1 + [H]	424
N-H	CCC1=CC(C(C)(C)C)=N[N]1 + [H]	425
C-H	[CH2]C(C)(C)c1cc(CC)[nH]n1 + [H]	429
C-C	CCc1c[c]n[nH]1 + C[C](C)C	440
C-C	[CH2]C + CC(C)(C)c1c[c][nH]n1	457
C-H	CCc1[c]c(C(C)(C)C)n[nH]1 + [H]	501